Relaxed molecules, calculated positions (Å). Atoms in no particular order

atom x y z
F1 1.031 -3.225 -2.808
F2 0.474 -1.145 -2.928
C3 0.190 -2.318 -2.347
H4 1.895 -1.317 0.381
H5 -1.301 -0.936 -0.998
C6 -0.231 2.974 2.135
H7 -1.964 1.943 0.634
C8 0.400 -0.130 0.066
H9 0.766 0.387 -0.826
F10 -1.043 -2.648 -2.738
C11 0.546 1.998 1.374
C12 -0.369 0.861 0.920
O13 -1.431 1.331 0.118
C14 -0.497 -1.276 -0.352
H15 -0.748 0.339 1.806
H16 -0.911 -1.771 0.524
O17 0.311 -2.272 -1.015
N18 -0.927 3.703 2.703
O19 1.475 -0.596 0.857
H20 1.353 1.605 1.989
H21 0.978 2.492 0.504

Bonds of each atom but hydrogen, with their lengths:
F1: C3 1.320
F2: C3 1.339
C3: F1 1.320, F2 1.339, F10 1.335, O17 1.338
C6: C11 1.461, N18 1.157
C8: H9 1.094, C12 1.517, C14 1.514, O19 1.414
F10: C3 1.335
C11: C6 1.461, C12 1.528, H20 1.088, H21 1.090
C12: C8 1.517, C11 1.528, O13 1.411, H15 1.096
O13: H7 0.962, C12 1.411
C14: H5 1.086, C8 1.514, H16 1.088, O17 1.444
O17: C3 1.338, C14 1.444
N18: C6 1.157
O19: H4 0.961, C8 1.414

Triple bond: C6#N18

SMILES: N#CC[C@@H](O)[C@@H](O)COC(F)(F)F

Atoms in the order of the SMILES: N18, C6, C11, C12, O13, C8, O19, C14, O17, C3, F1, F10, F2


atom x y z
O1 0.254 -0.925 0.329
F2 -3.609 -1.675 -1.301
H3 1.777 -0.787 -2.164
O4 -1.827 1.389 0.838
H5 -2.776 0.849 -1.477
H6 3.509 -0.398 -2.070
H7 3.507 1.147 2.213
C8 -2.054 0.094 -1.169
H9 -0.928 -0.708 2.019
O10 2.533 -0.292 -0.296
H11 2.555 0.867 3.689
O12 0.842 1.563 0.158
C13 -2.464 -1.199 -1.815
H14 2.001 2.060 2.486
H15 -1.080 0.376 -1.567
P16 1.303 0.219 0.526
F17 -1.546 -2.166 -1.673
F18 -2.658 -1.041 -3.130
C19 2.520 -0.125 -1.722
C20 -2.025 0.080 0.360
O21 1.755 0.053 2.015
C22 -1.043 -0.920 0.958
H23 2.301 0.909 -1.973
H24 -0.936 1.676 0.572
H25 -1.409 -1.934 0.829
C26 2.506 1.110 2.634
H27 -3.007 -0.222 0.727

Bonds of each atom but hydrogen, with their lengths:
O1: P16 1.565, C22 1.441
F2: C13 1.342
O4: C20 1.408, H24 0.973
C8: H5 1.089, C13 1.502, H15 1.089, C20 1.529
O10: P16 1.565, C19 1.436
O12: P16 1.468
C13: F2 1.342, C8 1.502, F17 1.341, F18 1.339
P16: O1 1.565, O10 1.565, O12 1.468, O21 1.565
F17: C13 1.341
F18: C13 1.339
C19: H3 1.089, H6 1.083, O10 1.436, H23 1.086
C20: O4 1.408, C8 1.529, C22 1.524, H27 1.091
O21: P16 1.565, C26 1.437
C22: O1 1.441, H9 1.088, C20 1.524, H25 1.086
C26: H7 1.087, H11 1.084, H14 1.086, O21 1.437

Double bond: O12=P16

SMILES: COP(=O)(OC)OC[C@@H](O)CC(F)(F)F

Atoms in the order of the SMILES: C26, O21, P16, O12, O10, C19, O1, C22, C20, O4, C8, C13, F18, F17, F2


atom x y z
H1 2.217 -0.065 -2.692
H2 0.304 -1.855 0.820
N3 1.425 -1.659 -1.407
H4 1.502 -2.237 -2.234
H5 -2.694 2.070 0.558
H6 -1.323 1.417 -1.392
C7 -0.419 -0.263 -0.405
H8 3.623 0.099 -0.567
C9 -1.120 -0.636 1.874
F10 2.528 1.768 -0.794
C11 -1.270 0.841 -0.478
C12 -2.755 0.850 2.928
N13 -3.392 1.151 3.848
C14 -1.964 0.472 1.794
C15 -0.353 -0.998 0.776
C16 -2.040 1.212 0.612
H17 -1.072 -1.204 2.792
C18 1.847 -0.286 -1.698
H19 2.115 0.178 0.374
H20 -0.138 -0.628 -2.530
C21 2.575 0.397 -0.588
C22 0.401 -0.628 -1.590

Bonds of each atom but hydrogen, with their lengths:
N3: H4 1.012, C18 1.466, C22 1.465
C7: C11 1.396, C15 1.393, C22 1.487
C9: C14 1.395, C15 1.387, H17 1.081
F10: C21 1.387
C11: H6 1.082, C7 1.396, C16 1.385
C12: N13 1.159, C14 1.433
N13: C12 1.159
C14: C9 1.395, C12 1.433, C16 1.397
C15: H2 1.081, C7 1.393, C9 1.387
C16: H5 1.080, C11 1.385, C14 1.397
C18: H1 1.083, N3 1.466, C21 1.493, C22 1.490
C21: H8 1.090, F10 1.387, C18 1.493, H19 1.089
C22: N3 1.465, C7 1.487, C18 1.490, H20 1.084

Triple bond: C12#N13
Aromatic bonds: C7:C11, C7:C15, C9:C14, C9:C15, C11:C16, C14:C16

SMILES: N#Cc1ccc([C@@H]2N[C@@H]2CF)cc1

Atoms in the order of the SMILES: N13, C12, C14, C9, C15, C7, C22, N3, C18, C21, F10, C11, C16


atom x y z
O1 0.804 0.697 0.341
F2 2.321 2.573 -2.622
C3 -2.893 -0.255 2.291
C4 1.236 -0.507 -1.699
H5 -0.213 -0.766 1.939
C6 -0.899 -1.150 1.189
C7 -2.116 -0.245 1.056
H8 2.369 1.835 -0.768
C9 0.615 -0.256 -0.375
F10 4.038 1.493 -1.810
H11 2.512 0.015 -3.269
C12 2.125 0.288 -2.296
H13 0.916 -1.414 -2.191
C14 -3.504 -0.299 3.329
H15 -2.733 -0.598 0.228
H16 -1.196 -2.164 1.438
H17 -1.791 0.768 0.827
C18 2.680 1.572 -1.771
O19 -0.218 -1.264 -0.072
H20 -4.053 -0.326 4.237

Bonds of each atom but hydrogen, with their lengths:
O1: C9 1.207
F2: C18 1.362
C3: C7 1.459, C14 1.205
C4: C9 1.484, C12 1.334, H13 1.080
C6: H5 1.087, C7 1.522, H16 1.086, O19 1.438
C7: C3 1.459, C6 1.522, H15 1.091, H17 1.088
C9: O1 1.207, C4 1.484, O19 1.342
F10: C18 1.361
C12: C4 1.334, H11 1.082, C18 1.494
C14: C3 1.205, H20 1.061
C18: F2 1.362, H8 1.083, F10 1.361, C12 1.494
O19: C6 1.438, C9 1.342

Double bonds: O1=C9, C4=C12
Triple bond: C3#C14

SMILES: C#CCCOC(=O)/C=C\C(F)F

Atoms in the order of the SMILES: C14, C3, C7, C6, O19, C9, O1, C4, C12, C18, F10, F2